## Computed bond dissociation enthalpy by substituent (isolated molecules, 298.15 K, ±2 kJ/mol)

substituent	molecule	product	bond dissociation enthalpy (kJ/mol)
hydroxy	Oc1c[nH]c(Cc2ccccc2)n1	Oc1[c][nH]c(Cc2ccccc2)n1 + [H]	492.0
isopropyl	CC(C)c1c[nH]c(Cc2ccccc2)n1	CC(C)c1[c][nH]c(Cc2ccccc2)n1 + [H]	502.0
cyano	N#Cc1c[nH]c(Cc2ccccc2)n1	N#Cc1[c][nH]c(Cc2ccccc2)n1 + [H]	508.6
ethynyl	C#Cc1c[nH]c(Cc2ccccc2)n1	C#Cc1[c][nH]c(Cc2ccccc2)n1 + [H]	506.1
amino	Nc1c[nH]c(Cc2ccccc2)n1	Nc1[c][nH]c(Cc2ccccc2)n1 + [H]	466.9
nitro	O=[N+]([O-])c1c[nH]c(Cc2ccccc2)n1	O=[N+]([O-])c1[c][nH]c(Cc2ccccc2)n1 + [H]	513.4
fluoro	Fc1c[nH]c(Cc2ccccc2)n1	Fc1[c][nH]c(Cc2ccccc2)n1 + [H]	512.1
carboxy	O=C(O)c1c[nH]c(Cc2ccccc2)n1	O=C(O)c1[c][nH]c(Cc2ccccc2)n1 + [H]	511.8
vinyl	C=Cc1c[nH]c(Cc2ccccc2)n1	C=Cc1[c][nH]c(Cc2ccccc2)n1 + [H]	502.8
phenyl	c1ccc(Cc2nc(-c3ccccc3)c[nH]2)cc1	[c]1[nH]c(Cc2ccccc2)nc1-c1ccccc1 + [H]	501.1
bromo	Brc1c[nH]c(Cc2ccccc2)n1	Brc1[c][nH]c(Cc2ccccc2)n1 + [H]	510.1
methoxycarbonyl	COC(=O)c1c[nH]c(Cc2ccccc2)n1	COC(=O)c1[c][nH]c(Cc2ccccc2)n1 + [H]	508.3